# Calculated conformers (isolated molecules, atoms numbered as in the SMILES, hydrogens last, ±0.1 kcal/mol)

## C=CC/C=C/[C@@H](C=O)C(F)(F)F

| conformer | shape | relative energy (kcal/mol) |
| --- | --- | --- |
| 1 | C1-C2-C3-C4 116°; C2-C3-C4-C5 -12°; C4-C5-C6-C7 111°; C5-C6-C7-O8 -108°; C5-C6-C9-F10 -57° | 0.00 |
| 2 | C1-C2-C3-C4 117°; C2-C3-C4-C5 114°; C4-C5-C6-C7 124°; C5-C6-C7-O8 -9°; C5-C6-C9-F10 179° | 0.15 |
| 3 | C1-C2-C3-C4 12°; C2-C3-C4-C5 -115°; C4-C5-C6-C7 130°; C5-C6-C7-O8 -7°; C5-C6-C9-F10 178° | 0.17 |
| 4 | C1-C2-C3-C4 -117°; C2-C3-C4-C5 10°; C4-C5-C6-C7 125°; C5-C6-C7-O8 -8°; C5-C6-C9-F10 -62° | 0.25 |
| 5 | C1-C2-C3-C4 -122°; C2-C3-C4-C5 118°; C4-C5-C6-C7 107°; C5-C6-C7-O8 -111°; C5-C6-C9-F10 63° | 0.52 |

## C=CC/C=C\[C@@H](C=O)OC

| conformer | shape | relative energy (kcal/mol) |
| --- | --- | --- |
| 1 | C1-C2-C3-C4 -114°; C2-C3-C4-C5 -105°; C4-C5-C6-C7 93°; C5-C6-C7-O8 -74°; C5-C6-O9-C10 70° | 0.00 |
| 2 | C1-C2-C3-C4 -9°; C2-C3-C4-C5 99°; C4-C5-C6-C7 95°; C5-C6-C7-O8 -78°; C5-C6-O9-C10 71° | 0.24 |
| 3 | C1-C2-C3-C4 117°; C2-C3-C4-C5 115°; C4-C5-C6-C7 78°; C5-C6-C7-O8 -104°; C5-C6-O9-C10 170° | 0.62 |
| 4 | C1-C2-C3-C4 -123°; C2-C3-C4-C5 101°; C4-C5-C6-C7 104°; C5-C6-C7-O8 -84°; C5-C6-O9-C10 71° | 0.83 |
| 5 | C1-C2-C3-C4 115°; C2-C3-C4-C5 116°; C4-C5-C6-C7 122°; C5-C6-C7-O8 -42°; C5-C6-O9-C10 70° | 1.05 |

## C=CC/C=C/[C@@H](C=O)Oc1ccccc1

| conformer | shape | relative energy (kcal/mol) |
| --- | --- | --- |
| 1 | C1-C2-C3-C4 117°; C2-C3-C4-C5 -10°; C4-C5-C6-C7 -112°; C5-C6-C7-O8 -88°; C5-C6-O9-C10 173° | 0.00 |
| 2 | C1-C2-C3-C4 9°; C2-C3-C4-C5 -121°; C4-C5-C6-C7 -116°; C5-C6-C7-O8 -73°; C5-C6-O9-C10 83° | 0.22 |
| 3 | C1-C2-C3-C4 -121°; C2-C3-C4-C5 117°; C4-C5-C6-C7 -114°; C5-C6-C7-O8 -73°; C5-C6-O9-C10 82° | 0.28 |
| 4 | C1-C2-C3-C4 -122°; C2-C3-C4-C5 118°; C4-C5-C6-C7 -117°; C5-C6-C7-O8 -84°; C5-C6-O9-C10 172° | 0.42 |
| 5 | C1-C2-C3-C4 -10°; C2-C3-C4-C5 114°; C4-C5-C6-C7 107°; C5-C6-C7-O8 -91°; C5-C6-O9-C10 172° | 0.59 |

## C=CC/C=C/[C@@H](C=O)P(C)C

| conformer | shape | relative energy (kcal/mol) |
| --- | --- | --- |
| 1 | C1-C2-C3-C4 118°; C2-C3-C4-C5 116°; C4-C5-C6-C7 142°; C5-C6-C7-O8 21°; C5-C6-P9-C10 -42° | 0.00 |
| 2 | C1-C2-C3-C4 5°; C2-C3-C4-C5 -125°; C4-C5-C6-C7 136°; C5-C6-C7-O8 23°; C5-C6-P9-C10 -44° | 0.15 |
| 3 | C1-C2-C3-C4 -11°; C2-C3-C4-C5 115°; C4-C5-C6-C7 141°; C5-C6-C7-O8 22°; C5-C6-P9-C10 -42° | 0.27 |
| 4 | C1-C2-C3-C4 116°; C2-C3-C4-C5 -15°; C4-C5-C6-C7 140°; C5-C6-C7-O8 21°; C5-C6-P9-C10 -42° | 0.36 |
| 5 | C1-C2-C3-C4 116°; C2-C3-C4-C5 -11°; C4-C5-C6-C7 129°; C5-C6-C7-O8 -143°; C5-C6-P9-C10 69° | 0.65 |